Distorted molecules, computed positions (Å), displacements from the relaxed shape (Å), forces (eV/Å, ±0.009) and work on the way back, half of force times distance (eV). Atoms in the order of the SMILES, hydrogens last

## C=CC[C@H](O)COc1ccccc1

atom,x (Å),y (Å),z (Å),dx (Å),dy (Å),dz (Å),Fx (eV/Å),Fy (eV/Å),Fz (eV/Å),work (eV)
C1,-1.299,-3.905,-1.193,-0.126,-0.138,0.001,2.589,9.402,-5.757,0.815
C2,-2.025,-2.705,-1.157,-0.026,0.018,0.056,-0.411,-3.479,1.094,-0.005
C3,-1.869,-1.589,-2.081,-0.048,-0.070,0.004,-0.298,3.170,-0.373,0.105
C4,-1.836,-0.287,-1.233,-0.140,-0.058,0.060,3.534,2.570,-1.692,0.373
O5,-1.635,0.867,-2.038,0.099,0.029,0.186,-1.407,-9.229,-5.340,0.700
C6,-0.671,-0.113,-0.382,-0.259,0.070,0.114,5.538,-0.814,-3.510,0.946
O7,-0.418,1.145,0.194,-0.020,0.069,0.034,-1.778,-2.498,-0.685,0.080
C8,0.678,1.315,0.933,-0.019,-0.071,0.024,-0.059,6.438,-0.604,0.235
C9,0.843,2.707,1.227,0.156,0.059,-0.277,-2.560,0.777,6.111,1.023
C10,1.825,3.074,2.445,0.069,0.023,0.160,-1.568,-4.110,-6.598,0.629
C11,2.897,2.091,2.512,0.050,-0.115,0.029,-1.925,3.743,1.865,0.236
C12,2.774,0.825,1.950,-0.075,-0.128,0.061,4.289,2.910,3.270,0.247
C13,1.782,0.609,1.152,0.003,0.078,0.052,-2.502,-7.475,-3.847,0.395
H14,-0.255,-3.711,-1.873,0.045,0.090,-0.040,-3.087,-1.279,1.749,0.162
H15,-1.384,-4.651,-0.607,-0.032,-0.035,-0.056,-0.653,-5.031,3.962,0.012
H16,-2.900,-2.545,-0.432,-0.032,0.179,0.130,1.246,-0.649,-1.039,0.146
H17,-2.763,-1.369,-2.723,-0.080,0.033,0.022,0.558,-0.749,0.424,0.030
H18,-0.998,-1.517,-2.737,-0.058,0.118,-0.018,0.052,-0.649,0.178,0.041
H19,-2.630,-0.248,-0.639,-0.093,-0.103,-0.046,-4.134,0.426,2.111,-0.122
H20,-1.634,1.698,-1.880,-0.123,0.059,-0.139,-0.421,8.085,3.210,-0.041
H21,0.381,-0.352,-1.398,-0.062,-0.089,-0.223,-2.362,0.938,2.310,0.226
H22,-0.364,-0.986,0.054,0.015,0.012,-0.176,0.424,-1.727,2.782,0.252
H23,-0.284,3.256,1.351,-0.117,-0.035,0.008,3.313,-0.958,-0.939,0.181
H24,1.528,4.051,2.721,-0.213,0.020,-0.021,1.093,0.814,1.107,0.120
H25,3.696,2.458,3.126,0.016,-0.065,0.034,0.621,-0.796,0.373,-0.037
H26,3.579,0.161,2.231,-0.107,-0.124,0.196,-0.219,-0.431,-0.665,0.027
H27,1.747,-0.406,0.680,-0.054,0.043,0.031,0.128,0.602,0.502,-0.017

Sum of the work: 6.759 eV. Energy above the relaxed shape: 7.818 eV

## C=CC[C@H](C)OC(=O)Cc1ccc(C)cc1

atom,x (Å),y (Å),z (Å),dx (Å),dy (Å),dz (Å),Fx (eV/Å),Fy (eV/Å),Fz (eV/Å),work (eV)
C1,-0.608,-1.376,1.415,-0.007,-0.014,-0.006,-0.694,1.051,1.434,0.009
C2,-0.994,-2.144,0.440,-0.003,0.032,-0.003,-0.885,-2.002,-1.586,0.028
C3,-0.084,-2.732,-0.629,-0.009,-0.015,-0.018,-0.223,1.409,0.960,0.018
C4,-0.424,-2.183,-1.994,-0.030,0.012,0.012,1.689,-0.241,-0.272,0.028
C5,0.496,-2.817,-3.029,0.005,-0.013,0.039,-2.341,0.536,-2.222,0.053
O6,-0.175,-0.742,-1.994,-0.032,0.030,0.031,1.748,-2.678,-0.427,0.075
C7,-1.206,0.005,-1.856,-0.010,-0.041,0.002,0.257,3.547,0.326,0.074
O8,-2.345,-0.299,-1.768,-0.002,0.016,0.022,-2.090,-1.152,0.026,0.007
C9,-0.746,1.457,-1.740,-0.011,-0.023,0.006,0.524,-0.164,-0.034,0.001
C10,-0.209,1.711,-0.356,-0.027,-0.029,0.011,2.502,0.040,-0.636,0.038
C11,-1.030,2.083,0.676,0.010,0.025,-0.009,-1.086,-0.356,0.648,0.013
C12,-0.540,2.249,1.979,0.004,-0.004,0.012,0.200,0.077,-0.878,0.005
C13,0.832,2.131,2.228,0.012,-0.005,-0.009,-0.363,0.614,1.156,0.009
C14,1.359,2.384,3.648,0.011,0.018,0.023,0.247,-1.859,-1.387,0.031
C15,1.694,1.830,1.191,0.022,0.012,0.009,-0.168,-0.522,-1.476,0.012
C16,1.208,1.605,-0.124,0.029,-0.016,-0.019,-2.159,0.628,2.240,0.058
H17,0.402,-1.093,1.485,-0.027,-0.054,-0.025,1.158,0.433,0.272,0.031
H18,-1.312,-0.963,2.150,-0.009,0.018,0.002,0.406,-0.252,-0.409,0.005
H19,-2.046,-2.430,0.359,-0.010,0.024,-0.007,0.234,0.147,-0.024,-0.001
H20,-0.118,-3.804,-0.666,0.030,0.004,-0.021,-0.265,-0.588,0.052,0.006
H21,0.946,-2.456,-0.386,-0.014,0.005,-0.012,0.034,0.000,-0.102,0.000
H22,-1.442,-2.332,-2.244,0.005,0.019,-0.008,-0.969,-0.147,-0.171,0.003
H23,1.500,-2.621,-2.862,-0.040,-0.011,-0.017,1.892,0.386,0.621,0.045
H24,0.269,-2.407,-4.069,0.009,-0.023,-0.024,0.178,-0.452,1.282,0.009
H25,0.345,-3.893,-3.099,0.007,-0.013,0.008,-0.075,0.016,0.221,-0.001
H26,0.033,1.671,-2.479,0.003,0.007,0.018,-0.086,-0.174,0.110,0.000
H27,-1.572,2.104,-1.941,0.024,-0.011,0.001,-0.626,0.269,-0.089,0.009
H28,-2.110,2.124,0.454,-0.007,-0.018,-0.044,0.596,0.162,0.363,0.012
H29,-1.236,2.503,2.759,-0.010,0.005,-0.012,-0.006,0.035,0.280,0.002
H30,1.298,3.396,3.927,0.018,-0.023,0.028,-0.146,1.240,0.344,0.011
H31,2.399,2.046,3.709,0.009,-0.020,0.006,-0.136,0.196,0.047,0.002
H32,0.787,1.762,4.320,0.011,-0.037,-0.039,-0.176,0.032,0.426,0.010
H33,2.749,1.711,1.399,0.014,-0.012,0.032,0.032,0.109,-0.063,0.001
H34,1.862,1.355,-0.900,0.005,-0.011,0.009,0.799,-0.342,-1.032,0.001

Sum of the work: 0.603 eV. Energy above the relaxed shape: 0.596 eV